**Calculated reaction thermochemistry (isolated molecules, 298.15 K, ±3 kJ/mol)**

reaction: type | heat of reaction (kJ/mol)
O=C(O)CC=CC(=O)CS + [H][H] ⇌ O=C(O)CCCC(=O)CS: hydrogenation of the C=C bond | -126.5
O=C(O)CC=CC(=O)CS + NO ⇌ O=C(O)CC=CC(CS)=NO + O: oxime formation | -53.7
O=C(O)CC=CC(=O)CS + ClCl ⇌ O=C(O)CC=CC(=O)C(S)Cl + Cl: chlorination of a saturated carbon | -109.1
O=C(O)CC=CC(=O)CS + C ⇌ CCS + O=CC=CCC(=O)O: exchange of groups with methane | 29.2
C=CC=C(C=O)c1ccccc1 + C ⇌ C=C + CC=C(C=O)c1ccccc1: exchange of groups with methane | 36.5
C=CC=C(C=O)c1ccccc1 + ClCl ⇌ C=CC=C(C=O)c1ccc(Cl)cc1 + Cl: chlorination of the aromatic ring | -123.1
C=CC=C(C=O)c1ccccc1 + ClCl ⇌ C=CC=C(C=O)c1ccccc1Cl + Cl: chlorination of the aromatic ring | -120.0
C=CC=C(C=O)c1ccccc1 + [H][H] ⇌ CCC=C(C=O)c1ccccc1: hydrogenation of the C=C bond | -95.4
C#CC1CC(=O)N(S)C1 + ClCl ⇌ C#CC1CC(=O)N(S)C1Cl + Cl: chlorination of a saturated carbon | -134.3
C#CC1CC(=O)N(S)C1 + ClCl ⇌ C#CC1(Cl)CC(=O)N(S)C1 + Cl: chlorination of a saturated carbon | -112.1
C#CC1CC(=O)N(S)C1 + [H][H] ⇌ C=CC1CC(=O)N(S)C1: hydrogenation of the C#C bond to C=C | -172.9
C#CC1CC(=O)N(S)C1 + C ⇌ C#C + CC1CC(=O)N(S)C1: exchange of groups with methane | 22.7
O=C(C=CCCl)CCl + C ⇌ CC(=O)C=CCCl + CCl: exchange of groups with methane | 2.0
O=C(C=CCCl)CCl + C#N ⇌ N#CC(O)(C=CCCl)CCl: addition of hydrogen cyanide to the carbonyl group | -42.7
O=C(C=CCCl)CCl + Cl ⇌ O=C(CCl)CC(Cl)CCl: addition of hydrogen chloride to the C=C bond | -57.7
O=C(C=CCCl)CCl + O ⇌ OC(O)(C=CCCl)CCl: hydration of the carbonyl group | -26.1
COC(=O)C1CCCC1P(C)(C)=O + C ⇌ CC1CCCC1P(C)(C)=O + COC=O: exchange of groups with methane | 44.8
COC(=O)C1CCCC1P(C)(C)=O + ClCl ⇌ COC(=O)C1C(Cl)CCC1P(C)(C)=O + Cl: chlorination of a saturated carbon | -132.6
COC(=O)C1CCCC1P(C)(C)=O + O ⇌ CO + CP(C)(=O)C1CCCC1C(=O)O: hydrolysis of the C(=O)-O bond | 10.4
COC(=O)C1CCCC1P(C)(C)=O + ClCl ⇌ CP(C)(=O)C1CCCC1C(=O)OCCl + Cl: chlorination of a saturated carbon | -111.4
CC(=O)c1cc(C)on1 + CN ⇌ CN=C(C)c1cc(C)on1 + O: imine formation with methylamine | -10.0
CC(=O)c1cc(C)on1 + CO ⇌ COC(C)(O)c1cc(C)on1: addition of methanol to the carbonyl group | -33.3
CC(=O)c1cc(C)on1 + NO ⇌ CC(=NO)c1cc(C)on1 + O: oxime formation | -51.1
CSc1cccc(S(=O)(=O)NCC(C)=O)c1 + C#N ⇌ CSc1cccc(S(=O)(=O)NCC(C)(O)C#N)c1: addition of hydrogen cyanide to the carbonyl group | -45.6
CSc1cccc(S(=O)(=O)NCC(C)=O)c1 + OO ⇌ CC(=O)CNS(=O)(=O)c1cccc(S(C)=O)c1 + O: oxidation of the sulfur atom with hydrogen peroxide | -213.8
CSc1cccc(S(=O)(=O)NCC(C)=O)c1 + O[N+](=O)[O-] ⇌ CSc1ccc([N+](=O)[O-])c(S(=O)(=O)NCC(C)=O)c1 + O: nitration of the aromatic ring with nitric acid | -100.3
CSc1cccc(S(=O)(=O)NCC(C)=O)c1 + [H][H] ⇌ CSc1cccc(S(=O)(=O)NCC(C)O)c1: hydrogenation of the C=O bond | -60.6
CCCC(C(=O)O)C(=O)NCNC(C)=O ⇌ CCCCC(=O)NCNC(C)=O + O=C=O: loss of carbon dioxide | -28.8
CCCC(C(=O)O)C(=O)NCNC(C)=O + ClCl ⇌ CCC(Cl)C(C(=O)O)C(=O)NCNC(C)=O + Cl: chlorination of a saturated carbon | -121.9
CCCC(C(=O)O)C(=O)NCNC(C)=O + C ⇌ CC + CCCC(C(=O)O)C(=O)NCNC=O: exchange of groups with methane | 49.6
CCCC(C(=O)O)C(=O)NCNC(C)=O + O ⇌ CC(=O)O + CCCC(C(=O)O)C(=O)NCN: hydrolysis of the C(=O)-N bond | 25.5
NC(=O)C1CN1OC(F)(F)F + ClCl ⇌ NC(=O)C1C(Cl)N1OC(F)(F)F + Cl: chlorination of a saturated carbon | -108.7
NC(=O)C1CN1OC(F)(F)F + ClCl ⇌ NC(=O)C1(Cl)CN1OC(F)(F)F + Cl: chlorination of a saturated carbon | -102.8
NC(=O)C1CN1OC(F)(F)F + O ⇌ N + O=C(O)C1CN1OC(F)(F)F: hydrolysis of the C(=O)-N bond | 16.0
NC(=O)C1CN1OC(F)(F)F + C ⇌ CC1CN1OC(F)(F)F + NC=O: exchange of groups with methane | 29.5
NC(=O)c1nc(C(=O)O)cs1 + C ⇌ Cc1csc(C(N)=O)n1 + O=CO: exchange of groups with methane | 24.0
NC(=O)c1nc(C(=O)O)cs1 + O ⇌ N + O=C(O)c1csc(C(=O)O)n1: hydrolysis of the C(=O)-N bond | 22.8
NC(=O)c1nc(C(=O)O)cs1 + ClCl ⇌ NC(=O)c1nc(C(=O)O)c(Cl)s1 + Cl: chlorination of the aromatic ring | -91.6
NC(=O)c1nc(C(=O)O)cs1 + CN ⇌ CNC(=O)c1csc(C(N)=O)n1 + O: condensation of the acid with methylamine | -45.1
C#CCC=CC1CC1B(O)O + C ⇌ C#C + CCC=CC1CC1B(O)O: exchange of groups with methane | 26.3
C#CCC=CC1CC1B(O)O + [H][H] ⇌ C#CCCCC1CC1B(O)O: hydrogenation of the C=C bond | -118.8
C#CCC=CC1CC1B(O)O + ClCl ⇌ C#CCC=CC1(Cl)CC1B(O)O + Cl: chlorination of a saturated carbon | -115.2
C#CCC=CC1CC1B(O)O + C=CC=C ⇌ C#CCC1CC=CCC1C1CC1B(O)O: Diels-Alder reaction with 1,3-butadiene | -172.9
O=C(COO)NCCO ⇌ O=CCNC(=O)COO + [H][H]: loss of hydrogen from the alcohol | 78.8
O=C(COO)NCCO + [H][H] ⇌ O=C(CO)NCCO + O: reduction of the hydroperoxide with hydrogen | -318.4
O=C(COO)NCCO ⇌ C=CNC(=O)COO + O: loss of water | 30.4
O=C(COO)NCCO ⇌ O=CC(=O)NCCO + O: loss of water from the hydroperoxide | -230.8